Calculated bond lengths and angles (gas phase, atoms numbered as in the SMILES, hydrogens last):

**COC[C@@H](Cc1ccccc1)C(=O)O**

bond	length (Å)
C1-O2	1.409
O2-C3	1.411
C3-C4	1.516
C4-C5	1.542
C5-C6	1.505
C6:C7	1.396
C7:C8	1.390
C8:C9	1.391
C9:C10	1.390
C10:C11	1.391
C4-C12	1.507
C12=O13	1.203
C12-O14	1.351
C11:C6	1.395

angle	value (degrees)
C1-O2-C3	111.0
O2-C3-C4	107.9
C3-C4-C5	112.9
C3-C4-C12	109.2
C5-C4-C12	111.7
C4-C5-C6	113.3
C5-C6-C7	120.6
C5-C6-C11	120.8
C7-C6-C11	118.6
C6-C7-C8	120.7
C7-C8-C9	120.1
C8-C9-C10	119.6
C9-C10-C11	120.1
C10-C11-C6	120.8

**COC[C@@H](N)C(=O)O**

bond	length (Å)
C1-O2	1.411
O2-C3	1.410
C3-C4	1.516
C4-N5	1.462
C4-C6	1.536
C6=O7	1.200
C6-O8	1.332

angle	value (degrees)
C1-O2-C3	111.9
O2-C3-C4	106.7
C3-C4-N5	113.8
C3-C4-C6	109.6
N5-C4-C6	110.0
C4-C6-O7	122.5
C4-C6-O8	114.2
O7-C6-O8	123.3

**COC[C@@H]([SiH3])C(=O)O**

bond	length (Å)
C1-O2	1.410
O2-C3	1.410
C3-C4	1.515
C4-Si5	1.892
C4-C6	1.499
C6=O7	1.204
C6-O8	1.349

angle	value (degrees)
C1-O2-C3	111.5
O2-C3-C4	108.0
C3-C4-Si5	110.8
C3-C4-C6	110.3
Si5-C4-C6	109.7
C4-C6-O7	125.4
C4-C6-O8	112.1
O7-C6-O8	122.5

**COCC[C@@H](C(=O)O)C(C)(C)C**

bond	length (Å)
C1-O2	1.408
O2-C3	1.412
C3-C4	1.513
C4-C5	1.528
C5-C6	1.510
C6=O7	1.206
C6-O8	1.350
C5-C9	1.556
C9-C10	1.529
C9-C11	1.528
C9-C12	1.529

angle	value (degrees)
C1-O2-C3	111.6
O2-C3-C4	108.7
C3-C4-C5	112.4
C4-C5-C6	108.6
C4-C5-C9	114.1
C6-C5-C9	110.5
C5-C6-O7	125.6
C5-C6-O8	112.6
O7-C6-O8	121.8
C5-C9-C10	108.6
C5-C9-C11	111.9
C5-C9-C12	109.6
C10-C9-C11	109.5
C10-C9-C12	108.1

**COCC[C@@H](C(=O)O)c1ccc(C)cc1**

bond	length (Å)
C1-O2	1.408
O2-C3	1.413
C3-C4	1.511
C4-C5	1.530
C5-C6	1.509
C6=O7	1.205
C6-O8	1.348
C5-C9	1.515
C9:C10	1.391
C10:C11	1.392
C11:C12	1.393
C12-C13	1.503
C12:C14	1.396
C14:C15	1.389
C15:C9	1.395

angle	value (degrees)
C1-O2-C3	111.3
O2-C3-C4	108.8
C3-C4-C5	112.0
C4-C5-C6	110.2
C4-C5-C9	112.1
C6-C5-C9	109.0
C5-C6-O7	125.6
C5-C6-O8	111.9
O7-C6-O8	122.4
C5-C9-C10	120.3
C5-C9-C15	120.9
C10-C9-C15	118.7
C9-C10-C11	120.6
C10-C11-C12	121.0

**COCC[C@@H](Cl)C(=O)O**

bond	length (Å)
C1-O2	1.409
O2-C3	1.411
C3-C4	1.511
C4-C5	1.513
C5-Cl6	1.795
C5-C7	1.513
C7=O8	1.201
C7-O9	1.343

angle	value (degrees)
C1-O2-C3	111.7
O2-C3-C4	108.1
C3-C4-C5	112.5
C4-C5-Cl6	111.1
C4-C5-C7	111.9
Cl6-C5-C7	106.4
C5-C7-O8	124.8
C5-C7-O9	111.6
O8-C7-O9	123.6